Bridge cut from potassium bromide, K24Br24, computed

Root-mean-square spreads of the atoms along three axes (Å): as cut 8.0 × 4.1 × 1.5, relaxed 4.8 × 3.7 × 2.1

Energy released: 10.5 eV, ±2%

As cut (Å):
K -12.81 0.01 0.00
Br -12.77 0.01 3.16
K -12.78 -0.01 6.42
Br -12.78 0.01 9.53
K -12.80 0.00 12.81
Br -9.62 0.01 -0.01
K -9.59 -0.01 3.21
Br -9.60 -0.00 6.42
K -9.62 0.02 9.60
Br -9.59 -0.01 12.78
Br -9.58 3.21 9.62
Br -6.41 -0.03 9.58
K -6.42 0.00 12.78
K -6.41 3.19 9.60
K -3.21 0.02 9.57
Br -3.21 0.01 12.83
Br -3.21 3.19 9.60
K -0.01 -3.17 3.21
Br 0.00 -3.21 6.39
K -0.00 -3.21 9.62
K 0.00 -0.01 0.01
Br -0.02 0.01 3.19
K -0.01 0.02 6.39
Br -0.03 0.01 9.60
K 0.01 -0.01 12.79
K 0.01 3.20 3.20
Br -0.02 3.22 6.40
K 0.03 3.22 9.60
Br 3.20 0.05 -0.02
K 3.19 0.03 3.21
Br 3.22 0.01 6.39
K 3.20 0.02 9.62
Br 3.23 0.02 12.80
Br 3.25 3.22 9.63
Br 6.38 0.02 9.58
K 6.42 0.01 12.78
K 6.40 3.20 9.60
Br 9.56 0.00 0.03
K 9.59 -0.00 3.22
Br 9.58 0.02 6.44
K 9.63 0.03 9.60
Br 9.58 -0.01 12.79
Br 9.58 3.17 9.58
K 12.82 -0.02 -0.01
Br 12.80 -0.03 3.19
K 12.80 0.01 6.37
Br 12.80 0.01 9.65
K 12.79 -0.00 12.80

Relaxed (Å):
K (-6.65, 3.73, 2.82); Br (-7.61, 0.98, 3.58); K (-7.87, -0.24, 6.52); Br (-7.41, -2.99, 7.90); K (-7.97, -1.73, 10.66); Br (-3.69, 3.22, 2.60); K (-4.50, 0.26, 3.49); Br (-4.70, 0.24, 6.67); K (-4.53, -2.25, 8.92); Br (-5.42, -3.01, 12.01); Br (-8.14, 1.15, 9.39); Br (-3.64, 0.36, 10.88); K (-3.85, -0.97, 13.68); K (-5.31, 2.41, 9.10); K (-1.44, 2.59, 12.00); Br (-0.83, -0.07, 13.89); Br (-2.41, 3.92, 9.21); K (-0.52, -1.63, 5.20); Br (-1.31, -2.31, 8.11); K (-0.69, -1.88, 11.22); K (1.49, -1.22, 1.74); Br (-1.59, -0.81, 2.45); K (-2.06, 0.92, 8.15); Br (0.34, 0.85, 10.10); K (2.18, 0.69, 12.69); K (-0.73, 2.28, 2.87); Br (0.10, 1.52, 5.95); K (0.79, 3.58, 8.75); Br (2.31, 1.79, 1.96); K (3.09, 1.69, 5.00); Br (2.79, -1.56, 4.95); K (1.73, -0.89, 8.00); Br (2.50, -2.19, 10.87); Br (1.63, 3.91, 11.89); Br (3.79, 1.89, 8.21); K (5.02, -0.70, 9.97); K (4.61, 3.75, 10.94); Br (3.78, -1.91, -0.22); K (5.25, 0.37, 1.53); Br (6.13, 1.73, 4.28); K (6.80, 2.67, 7.17); Br (5.49, 1.11, 12.44); Br (7.50, 4.19, 9.78); K (5.87, -3.91, 0.60); Br (7.16, -2.07, 2.57); K (6.25, -1.22, 5.42); Br (7.60, -0.25, 8.28); K (8.26, 1.46, 10.95)